## Enthalpies of isomers (calculated, gas phase, 298.15 K, ±0.011 eV)

### C13H16N4O4S3

isomer	enthalpy above the lowest of these (eV)
CCOCS(=O)(=O)c1ccccc1[C@](/C=N\O)(SC)c1nnsn1	0.000
CCOCS(=O)(=O)c1ccccc1[C@](/C=N/O)(SC)c1nnsn1	0.001

### C7H5F3O2

isomer	enthalpy above the lowest of these (eV)
FC(F)(F)[C@H]1O[C@@H]1c1ccco1	0.000
FC(F)(F)[C@H]1O[C@H]1c1ccco1	0.153

### C12H21NO3S

isomer	enthalpy above the lowest of these (eV)
O=S(=O)(C1CCCCC1)[C@H]1C[C@H](NO)[C@H]2C[C@H]21	0.000
O=S(=O)(C1CCCCC1)[C@H]1C[C@H](NO)[C@@H]2C[C@@H]21	0.041

### C11H14N2S

isomer	enthalpy above the lowest of these (eV)
C=C[C@H](N/C=C\S)c1ccc(N)cc1	0.000
C=C[C@H](N/C=C/S)c1ccc(N)cc1	0.065

### C12H13NO2

isomer	enthalpy above the lowest of these (eV)
NC(=O)C/C=C\C(=O)Cc1ccccc1	0.000
NC(=O)C/C=C/C(=O)Cc1ccccc1	0.011

### C9H17N5O4S2

isomer	enthalpy above the lowest of these (eV)
CN(Cc1nnno1)[C@H]1CS[C@@H](S(C)(=O)=O)N[C@@H]1CO	0.000
CN(Cc1nnno1)[C@H]1CS[C@H](S(C)(=O)=O)N[C@@H]1CO	0.026
CN(Cc1nnno1)[C@H]1CS[C@H](S(C)(=O)=O)N[C@H]1CO	0.032
CN(Cc1nnno1)[C@H]1CS[C@@H](S(C)(=O)=O)N[C@H]1CO	0.064